Electron affinities of radicals (calculated, isolated molecules, 298.15 K, ±0.6 kcal/mol)

radical: anion, electron affinity (kcal/mol)
COC[C]1C(=O)NC1c1ccccc1: COC[C-]1C(=O)NC1c1ccccc1, 48.5
COC[C]1C(=O)NC1OC(C)=O: COC[C-]1C(=O)NC1OC(C)=O, 52.9
[CH2]C(=O)OC1NC(=O)C1COC: [CH2-]C(=O)OC1NC(=O)C1COC, 54.0
COC[C]1C(=O)NC1Oc1ccccc1: COC[C-]1C(=O)NC1Oc1ccccc1, 55.2
COCC1C(=O)[N]C1c1ccccc1: COCC1C(=O)[N-]C1c1ccccc1, 70.8
COCC1C(=O)[N]C1Oc1ccccc1: COCC1C(=O)[N-]C1Oc1ccccc1, 77.8
COCC1C(=O)[N]C1OC(C)=O: COCC1C(=O)[N-]C1OC(C)=O, 78.0